Calculated bonds broken and formed (isolated molecules, 298.15 K, bond dissociation enthalpies in kJ/mol, machine-learned potential, ±2 kJ/mol)

N#CCN1CC1[SiH3] + chlorine, ClCl -> N#CCN1C([SiH3])C1Cl + hydrogen chloride, Cl
Broken: C-H in N#CCN1CC1[SiH3] 441, Cl-Cl in chlorine, ClCl 242
Formed: C-Cl in N#CCN1C([SiH3])C1Cl 371, H-Cl in hydrogen chloride, Cl 431
ΔH = 683 - 802 = -119 kJ/mol

N#Cc1ccc(C2CN2C(N)=O)cc1 + methane, C -> CC1CN1C(N)=O + benzonitrile, N#Cc1ccccc1
Broken: C-C in N#Cc1ccc(C2CN2C(N)=O)cc1 466, C-H in methane, C 438
Formed: C-C in CC1CN1C(N)=O 407, C-H in benzonitrile, N#Cc1ccccc1 473
ΔH = 904 - 880 = 24 kJ/mol